Reaction thermochemistry (computed, gas phase, 298.15 K, ±0.03 eV)

reaction	type	ΔH (eV)	ΔG (eV)
ethane, CC + CC(=O)OCCC#N = CC(=O)OC(C)CC#N + methane, C	reverse of the exchange of groups with methane	-0.314	-0.270
CC(=O)OC(C)(Cl)CC#N + hydrogen chloride, Cl = CC(=O)OC(C)CC#N + chlorine, ClCl	reverse of the chlorination of a saturated carbon	1.200	1.154
CC(=O)OC(CCl)CCF + hydrogen chloride, Cl = CC(=O)OC(C)CCF + chlorine, ClCl	reverse of the chlorination of a saturated carbon	1.187	1.158
CCC(C)OC(C)=O + fluoromethane, CF = CC(=O)OC(C)CCF + methane, C	reverse of the exchange of groups with methane	-0.252	-0.192
CC(=O)OC(C)(Cl)CCO + hydrogen chloride, Cl = CC(=O)OC(C)CCO + chlorine, ClCl	reverse of the chlorination of a saturated carbon	1.114	1.082
ethane, CC + CC(=O)OCCCO = CC(=O)OC(C)CCO + methane, C	reverse of the exchange of groups with methane	-0.285	-0.243
CC(=O)OC(CCl)CCl + hydrogen chloride, Cl = CC(=O)OC(C)CCl + chlorine, ClCl	reverse of the chlorination of a saturated carbon	1.167	1.146
CC(=O)OC(C)C(Cl)Cl + hydrogen chloride, Cl = CC(=O)OC(C)CCl + chlorine, ClCl	reverse of the chlorination of a saturated carbon	1.153	1.123
CC(=O)OC(C)(Cl)CS + hydrogen chloride, Cl = CC(=O)OC(C)CS + chlorine, ClCl	reverse of the chlorination of a saturated carbon	1.248	1.192
CC(=O)OC(C)C + methanethiol, CS = CC(=O)OC(C)CS + methane, C	reverse of the exchange of groups with methane	-0.145	-0.054
CC(=O)OC(N)CCl + hydrogen chloride, Cl = CC(=O)OC(C)N + chlorine, ClCl	reverse of the chlorination of a saturated carbon	1.190	1.161
ethane, CC + CC(=O)OCN = CC(=O)OC(C)N + methane, C	reverse of the exchange of groups with methane	-0.324	-0.267